# Enthalpies of isomers (computed, gas phase, 298.15 K)

## C7H9NO5 (±1 kJ/mol)

isomer: enthalpy above the lowest of these (kJ/mol)
NC(=O)/C(O)=C/C(=O)CCC(=O)O: 0.0
NC(=O)/C(O)=C\C(=O)CCC(=O)O: 13.8

## C13H13NO5 (±3 kJ/mol)

COc1c(C#CCCO)cc(CC=O)nc1C(=O)O: 0.0
C#COc1c(C)c([N+](=O)[O-])c(O)c(C)c1[C@H](O)C=C: 371.1

## C14H16N2O (±1.1 kJ/mol)

C#CN1C[C@H](NC(=O)c2ccccc2)C[C@@H]1C: 0.0
C#CN1C[C@H](NC(=O)c2ccccc2)C[C@H]1C: 4.2

## C10H8BrFO2 (±1 kJ/mol)

O=C(/C=C/c1ccc(F)cc1)OCBr: 0.0
O=C(/C=C\c1ccc(F)cc1)OCBr: 20.1

## C12H19F2N7O (±1.3 kJ/mol)

C[C@]12N[C@@H](C(N)=O)C[C@H]1C[C@H](C(F)F)N2CNc1nnc[nH]1: 0.0
C[C@]12N[C@H](C(N)=O)C[C@H]1C[C@H](C(F)F)N2CNc1nnc[nH]1: 1.3
C[C@]12N[C@H](C(N)=O)C[C@@H]1C[C@@H](C(F)F)N2CNc1nnc[nH]1: 55.7

## C15H19F2N3O (±1.3 kJ/mol)

N#C[C@H]1CCOCN(C(F)F)[C@H](CCc2ccccn2)C1: 0.0
N#C[C@H]1CCOCN(C(F)F)[C@@H](CCc2ccccn2)C1: 3.9

## C13H14O2 (±3 kJ/mol)

C=C[C@H]1C[C@H](Cc2ccccc2)OC1=O: 0.0
CC(=O)CC(=C=O)Cc1ccc(C)cc1: 60.2
CC(=O)OCC#CCCc1ccccc1: 114.3

## C12H10F2 (±1 kJ/mol)

F/C=C/C=C/C=C/c1ccc(F)cc1: 0.0
F/C=C/C=C\C=C\c1ccc(F)cc1: 5.4
F/C=C/C=C/C=C\c1ccc(F)cc1: 9.8
F/C=C/C=C\C=C/c1ccc(F)cc1: 15.5